Effects of one substituent (calculated, isolated molecules, 298.15 K, machine-learned potential, ±0.5 kcal/mol)

**Bond dissociation enthalpy**

substituent	molecule	product	bond dissociation enthalpy (kcal/mol)
phenyl	NC(C(=O)OCO)c1ccccc1	NC(C([O])=O)c1ccccc1 + [CH2]O	93.1
acetamido	CC(=O)NC(N)C(=O)OCO	CC(=O)NC(N)C([O])=O + [CH2]O	94.1
carbamoyl	NC(=O)C(N)C(=O)OCO	NC(=O)C(N)C([O])=O + [CH2]O	94.3
bromo	NC(Br)C(=O)OCO	NC(Br)C([O])=O + [CH2]O	96.2
trifluoromethyl	NC(C(=O)OCO)C(F)(F)F	NC(C([O])=O)C(F)(F)F + [CH2]O	94.8
chloro	NC(Cl)C(=O)OCO	NC(Cl)C([O])=O + [CH2]O	96.0
methoxy	COC(N)C(=O)OCO	COC(N)C([O])=O + [CH2]O	94.0
methylsulfonyl	CS(=O)(=O)C(N)C(=O)OCO	CS(=O)(=O)C(N)C([O])=O + [CH2]O	95.6
fluoro	NC(F)C(=O)OCO	NC(F)C([O])=O + [CH2]O	95.4
nitro	NC(C(=O)OCO)[N+](=O)[O-]	NC(C([O])=O)[N+](=O)[O-] + [CH2]O	95.8
carboxy	NC(C(=O)O)C(=O)OCO	NC(C([O])=O)C(=O)O + [CH2]O	94.6
acetoxy	CC(=O)OC(N)C(=O)OCO	CC(=O)OC(N)C([O])=O + [CH2]O	93.2

substituent	molecule	product	bond dissociation enthalpy (kcal/mol)
carboxy	CSCCC(=O)O	CS[CH]CC(=O)O + [H]	92.9
fluoromethyl	CSCCCF	CS[CH]CCF + [H]	92.9
chloromethyl	CSCCCCl	CS[CH]CCCl + [H]	92.8
H	CCSC	C[CH]SC + [H]	92.6
phenoxy	CSCCOc1ccccc1	CS[CH]COc1ccccc1 + [H]	93.2
propargyl	C#CCCCSC	C#CCC[CH]SC + [H]	93.0
vinyl	C=CCCSC	C=CC[CH]SC + [H]	92.6
2-hydroxyethyl	CSCCCCO	CS[CH]CCCO + [H]	91.8
carboxymethyl	CSCCCC(=O)O	CS[CH]CCC(=O)O + [H]	93.0
ethyl	CCCCSC	CCC[CH]SC + [H]	92.6
isopropyl	CSCCC(C)C	CS[CH]CC(C)C + [H]	92.5
benzyl	CSCCCc1ccccc1	CS[CH]CCc1ccccc1 + [H]	92.9

**Deprotonation enthalpy**

substituent	molecule	product	deprotonation enthalpy (kcal/mol)
aminomethyl	NCNC(=O)NCO	NC[N-]C(=O)NCO	351.2
methyl	CNC(=O)NCO	C[N-]C(=O)NCO	355.3
bromo	O=C(NBr)NCO	O=C([N-]Br)NCO	336.3
fluoromethyl	O=C(NCO)NCF	O=C([N-]CF)NCO	347.4
trimethylsilyl	C[Si](C)(C)NC(=O)NCO	C[Si](C)(C)[N-]C(=O)NCO	349.4
ethyl	CCNC(=O)NCO	CC[N-]C(=O)NCO	354.7
silyl	O=C(N[SiH3])NCO	O=C([N-][SiH3])NCO	345.9
H	NC(=O)NCO	[NH-]C(=O)NCO	355.2